**Calculated enthalpies of isomers (isolated molecules, 298.15 K, ±1 kJ/mol)**

**C6H10ClNO**

| isomer | enthalpy above the lowest of these (kJ/mol) |
| --- | --- |
| O=C[C@H]1CCC[C@H](Cl)N1 | 0.0 |
| O=C[C@H]1CCC[C@@H](Cl)N1 | 9.5 |

**C11H17F3N2O3**

| isomer | enthalpy above the lowest of these (kJ/mol) |
| --- | --- |
| CC(=O)N[C@H]1CC[C@H](COC(F)(F)F)[C@@H](C(N)=O)C1 | 0.0 |
| CC(=O)N[C@H]1CC[C@@H](COC(F)(F)F)[C@@H](C(N)=O)C1 | 14.1 |